Geometry (calculated, isolated molecules, Å, at the energy minimum)

O=C(Nc1cncs1)[C@@H]1CC[C@@H]2CCC[C@H]21, C12H16N2OS:

32
C12H16N2OS
N 2.1266 4.9250 -1.8380
N 0.1421 2.0266 -0.8715
H -2.0037 0.5812 1.9540
C 1.3589 3.8089 -2.0461
H -3.0936 0.0157 0.6944
H 0.5067 -0.9212 1.1779
H 0.3008 -1.6808 -1.7634
S 1.4933 4.0010 0.4848
H 1.9615 -3.3317 0.1211
H 0.8711 -3.8690 -1.1356
H -1.6587 -2.3803 -0.3283
C 0.8127 -1.7027 -0.7978
H -0.0972 1.6057 -1.7522
C 2.2691 5.1311 -0.5617
C -1.0015 0.1078 0.0776
H 0.2987 -3.3783 1.7703
H -0.6237 -4.3727 0.6483
O 0.0208 1.8571 1.3750
C -0.0817 -1.0979 0.2687
C -0.1328 -3.4086 0.7680
H -1.4249 0.0760 -0.9306
H -2.8974 -2.0957 1.7818
H -1.4174 -1.6042 2.6024
H 1.7704 -1.1988 -0.9164
H 2.8335 5.9541 -0.1513
C -1.0580 -2.2181 0.5771
C 0.9727 -3.1722 -0.3053
C -2.1121 -0.1342 1.1418
C -1.9409 -1.5948 1.6446
C -0.2595 1.4053 0.2794
C 0.9257 3.1754 -0.9156
H 1.1385 3.4903 -3.0535

Rotational constants (GHz): 1.182, 0.228, 0.209

O=C(Nc1cncs1)c1ccccc1S, C10H8N2OS2:

23
C10H8N2OS2
H 2.2236 2.8405 1.4914
H 1.1867 1.8922 5.4146
H 0.9215 1.1866 -0.0127
H 1.4936 -1.1343 -3.5962
C -0.4712 -0.7265 -0.8447
H -0.7100 -1.7470 -4.5740
N 1.8999 2.6166 3.5784
H -2.7149 -1.1572 0.7067
N 0.5390 0.7157 0.7890
C 0.8677 1.2349 2.0380
C 1.7137 2.2840 2.2632
H -2.7217 -1.7542 -3.1598
S 0.2625 0.6251 3.5298
C 0.5989 -1.1130 -2.9919
C 1.2009 1.8248 4.3379
O -0.9094 -0.8515 1.5146
C -1.7685 -1.4628 -2.7401
C -0.3260 -0.3181 0.5816
S -3.2418 -1.1283 -0.5241
H 1.6296 -0.5074 -1.2224
C -0.6337 -1.4602 -3.5349
C 0.6685 -0.7491 -1.6567
C -1.7090 -1.1106 -1.3876

Rotational constants (GHz): 1.119, 0.258, 0.218

O=C(Nc1cnn[nH]1)[C@@]12CCCN[C@H]1[C@@H]1CNCN[C@H]12, C12H19N7O:

39
C12H19N7O
H -1.4471 0.0925 0.7868
C -0.7649 -1.4821 -0.5159
C -0.6667 0.4821 -1.1723
C 1.7565 3.0888 2.4382
N 2.5890 1.8904 4.0468
H -3.4011 -0.6209 -1.4326
N 2.1793 1.0740 3.0582
H -1.0163 -1.8024 -1.5340
H 0.7946 -4.2824 0.0334
C 1.0451 -0.1149 0.6533
H -2.2957 3.3136 -0.9179
C -1.6406 -0.2517 -0.2333
H -0.0050 -3.7830 -1.4468
H -0.1570 -2.4515 1.1335
H 1.4639 3.9871 1.9269
N 1.1464 1.2228 0.8737
C 1.7447 -2.6061 -0.9419
H 2.3702 -2.4781 -0.0613
H 2.2535 0.0708 3.1060
H -0.9089 0.1881 -2.1994
C -2.1088 2.2930 -0.5929
H -3.7628 -0.1300 0.2188
N -3.1742 1.4367 -1.0726
H 2.4098 -0.6627 -1.6626
N -0.5466 -2.6865 0.2272
H 0.6370 1.8350 0.2285
C 1.6535 1.7778 2.0375
H -3.2307 1.4788 -2.0798
H -0.5183 2.3788 -1.9013
H -2.1359 2.2802 0.4957
O 1.4513 -0.9400 1.4685
H 1.0430 -1.3251 -2.5581
C 1.4741 -1.2153 -1.5587
N 2.3322 3.1089 3.6702
C 0.4419 -0.5073 -0.6866
N -0.7228 1.9303 -1.0180
H 2.3117 -3.2056 -1.6568
C 0.4866 -3.4121 -0.5436
C -3.0811 0.0279 -0.6167

Rotational constants (GHz): 0.467, 0.284, 0.203

O=C(Nc1cnn[nH]1)[C@@]12OCNC[C@@H]1C[C@H](Cl)S[C@H]2CF, C11H15ClFN5O2S:

36
C11H15ClFN5O2S
C -2.8950 -2.1196 0.1349
H 1.5791 -0.4063 -2.9065
H -1.1661 2.2991 -0.8256
F -3.1427 2.2555 -0.5300
N 1.3148 -2.0821 -1.7132
N 3.2014 3.9594 2.0260
C -0.3924 -1.7642 0.0697
C 1.9064 2.3873 1.1711
O 0.4137 0.1529 2.0043
C 0.4410 0.4780 0.8295
H -3.0491 -2.8097 0.9594
H -0.4940 -1.8495 1.1523
H -1.6848 -2.0864 -1.6357
C -1.8146 0.3110 -0.3245
H -1.4662 -3.5073 -0.6334
H 2.1866 -0.2985 -1.2314
C 2.6615 3.4928 0.8674
H 2.8415 3.9657 -0.0804
O 0.1596 0.0258 -1.5481
Cl -4.2774 -2.4081 -0.9821
H 1.7312 -2.0512 0.3096
H -2.1741 0.0786 -1.3282
C -0.3700 -0.2564 -0.2530
N 1.1527 1.5419 0.3692
S -2.9191 -0.4755 0.8638
C -1.5923 -2.4241 -0.6024
H -1.7058 2.1299 0.8648
H 0.8750 -3.4876 -0.2306
N 2.0311 2.2442 2.5041
H 1.6045 1.5280 3.0699
C 0.9311 -2.4062 -0.3451
H 0.6712 -2.4867 -2.3812
C 1.3837 -0.6732 -1.8727
C -1.8869 1.8185 -0.1654
N 2.8219 3.2063 3.0147
H 1.1227 1.7180 -0.6214

Rotational constants (GHz): 0.471, 0.166, 0.145

O=C(Nc1cnn[nH]1)[C@@H]1C[C@@H]2CCSC[C@@H]2[C@@H]2CCCC[C@H]21, C16H24N4OS:

46
C16H24N4OS
C -1.3002 1.4688 -0.5204
C 2.5900 -0.8720 1.5752
H 2.0141 1.7292 -0.4232
H -1.7271 -1.0756 0.0511
C 0.6674 0.3311 0.4910
H 4.1169 0.4030 2.4158
H -0.1167 -4.2587 -1.3938
C 3.4140 0.4100 1.5819
H 4.0076 0.4651 0.6644
H 0.8174 2.4834 0.6238
N -3.0518 3.7953 -0.5858
H -0.6798 2.2948 -2.2876
C 1.5921 -0.8887 0.4186
C -0.3087 0.3411 -0.6915
H -1.7608 4.7014 -3.3793
H 1.9699 1.6123 2.6231
C 0.8266 -2.2174 0.3012
C -0.1082 -2.1624 -0.9163
H 1.5640 -3.0066 0.1199
S -0.6911 -4.2259 1.4861
C 1.4845 1.6227 0.5315
H -1.4877 -3.3631 -2.0436
C -1.0694 -0.9804 -0.8142
C 2.5006 1.6266 1.6669
H -2.1681 -4.8951 -0.2102
C -2.2840 4.5297 -2.4569
H -3.2237 3.2493 0.2435
H 0.0696 0.2731 1.4073
N -1.3233 2.3975 -1.5239
C -0.8460 -3.4789 -1.1652
H 2.1732 -0.7898 -0.5104
H 0.5290 -1.9835 -1.7907
N -3.7131 4.9325 -0.8716
H -2.4825 -3.2263 0.2436
H 2.0523 -0.9422 2.5249
C -1.6920 -3.9410 0.0114
H 0.2713 0.4996 -1.6089
H 3.0844 2.5475 1.6422
H 0.7847 -2.6765 2.4172
C 0.0880 -2.5984 1.5843
O -2.0412 1.5478 0.4467
H -0.6654 -1.8583 1.8576
H 3.2387 -1.7489 1.5105
C -2.1542 3.5097 -1.5467
N -3.2483 5.3750 -2.0017
H -1.7132 -0.9565 -1.6979

Rotational constants (GHz): 0.416, 0.144, 0.118